**Calculated enthalpies of isomers of C14H19N3O6S (isolated molecules, 298.15 K, ±1.4 kJ/mol)**

isomer: enthalpy above the lowest of these (kJ/mol)
COC(=O)c1c(NO)cccc1S(=O)(=O)N[C@H]1CC[C@@H](C(N)=O)C1: 0
COC(=O)c1c(NO)cccc1S(=O)(=O)N[C@H]1CC[C@H](C(N)=O)C1: 15